# Calculated proton affinities (gas phase, 298.15 K, ±2 kJ/mol)

## O=C(O)N(F)Oc1ccccc1

ion formed	atom	proton affinity (kJ/mol)
OC(=[OH+])N(F)Oc1ccccc1	O	772.6
O=C(O)N(F)[OH+]c1ccccc1	O	734.4
O=C([OH2+])N(F)Oc1ccccc1	O	666.1

## O=C(O)C1CCC(C(F)(F)F)CC1

ion formed	atom	proton affinity (kJ/mol)
OC(=[OH+])C1CCC(C(F)(F)F)CC1	O	799.4

## C#CC=CNC(C=C)c1ccc(C)cc1

ion formed	atom	proton affinity (kJ/mol)
C#CC=C[NH2+]C(C=C)c1ccc(C)cc1	N	918.4

## Cc1ccc(C2CC2)c(C=O)c1

ion formed	atom	proton affinity (kJ/mol)
Cc1ccc(C2CC2)c(C=[OH+])c1	O	880.2